**Reaction enthalpies from bond strengths (calculated, gas phase, 298.15 K, bond dissociation enthalpies in kcal/mol, ±0.5 kcal/mol)**

O=[N+]([O-])c1nc(S)cs1 + CCl -> CSc1csc([N+](=O)[O-])n1 + Cl; broken S-H in O=[N+]([O-])c1nc(S)cs1 81.9, C-Cl in CCl 83.6; formed S-C in CSc1csc([N+](=O)[O-])n1 69.8, H-Cl in Cl 103.0; ΔH 165.5 - 172.8 = -7.3 kcal/mol